# Computed bond dissociation enthalpy by substituent (gas phase, 298.15 K, ±0.5 kcal/mol)

{"substituent": "ethynyl", "molecule": "C#CCCC(C)OP(=O)(OC)OC", "product": "C#C[CH2] + [CH2]C(C)OP(=O)(OC)OC", "bond_dissociation_enthalpy_kcal_per_mol": 80.0}
{"substituent": "cyclopropyl", "molecule": "COP(=O)(OC)OC(C)CCC1CC1", "product": "[CH2]C(C)OP(=O)(OC)OC + [CH2]C1CC1", "bond_dissociation_enthalpy_kcal_per_mol": 89.0}
{"substituent": "isopropyl", "molecule": "COP(=O)(OC)OC(C)CCC(C)C", "product": "[CH2]C(C)OP(=O)(OC)OC + [CH2]C(C)C", "bond_dissociation_enthalpy_kcal_per_mol": 90.4}
{"substituent": "hydroxy", "molecule": "COP(=O)(OC)OC(C)CCO", "product": "[CH2]C(C)OP(=O)(OC)OC + [CH2]O", "bond_dissociation_enthalpy_kcal_per_mol": 92.7}
{"substituent": "nitro", "molecule": "COP(=O)(OC)OC(C)CC[N+](=O)[O-]", "product": "[CH2]C(C)OP(=O)(OC)OC + [CH2][N+](=O)[O-]", "bond_dissociation_enthalpy_kcal_per_mol": 93.8}